Computed geometry (gas phase, Å, at the energy minimum):

26
C9H9BrF4N2O
F -1.042 -3.233 1.935
H -2.248 0.728 -1.827
C 1.983 -0.092 -0.613
F 0.647 1.181 -2.862
C -1.495 0.046 -1.430
C -1.184 -1.976 2.315
H -0.577 2.535 -2.037
H 3.918 -1.024 -0.370
C -1.055 1.675 0.381
C 2.888 -0.994 -0.046
C 0.198 1.836 -1.725
Br 0.218 2.681 1.458
C 0.434 -1.039 0.835
F -0.508 -1.779 3.430
H -1.725 2.411 -0.055
H 1.034 2.392 -1.303
N 2.570 -1.858 0.901
F -2.469 -1.759 2.562
O -0.851 -1.089 1.329
N 1.309 -1.870 1.342
H -1.978 -0.644 -0.745
H -1.073 -0.514 -2.261
C -0.391 0.848 -0.724
C 0.677 -0.084 -0.173
H -1.599 1.050 1.076
H 2.319 0.571 -1.394
SMILES: C[C@@](CF)(CBr)c1ccnnc1OC(F)(F)F